Effects of one substituent, calculated (isolated molecules, 298.15 K, ±2 kJ/mol)

Addition of hydrogen cyanide to the carbonyl group with C#N

substituent,molecule,product,reaction enthalpy (kJ/mol)
propargyl,C#CCC(=O)C1CC1,C#CCC(O)(C#N)C1CC1,-40
propynyl,CC#CC(=O)C1CC1,CC#CC(O)(C#N)C1CC1,-21
trimethylsilyl,C[Si](C)(C)C(=O)C1CC1,C[Si](C)(C)C(O)(C#N)C1CC1,-64
dimethylphosphino,CP(C)C(=O)C1CC1,CP(C)C(O)(C#N)C1CC1,-43
4-(trifluoromethyl)phenyl,O=C(c1ccc(C(F)(F)F)cc1)C1CC1,N#CC(O)(c1ccc(C(F)(F)F)cc1)C1CC1,-27
benzyl,O=C(Cc1ccccc1)C1CC1,N#CC(O)(Cc1ccccc1)C1CC1,-41
carboxymethyl,O=C(O)CC(=O)C1CC1,N#CC(O)(CC(=O)O)C1CC1,-32
trifluoromethyl,O=C(C1CC1)C(F)(F)F,N#CC(O)(C1CC1)C(F)(F)F,-44
4-methylphenyl,Cc1ccc(C(=O)C2CC2)cc1,Cc1ccc(C(O)(C#N)C2CC2)cc1,-24
4-cyanophenyl,N#Cc1ccc(C(=O)C2CC2)cc1,N#Cc1ccc(C(O)(C#N)C2CC2)cc1,-27
4-nitrophenyl,O=C(c1ccc([N+](=O)[O-])cc1)C1CC1,N#CC(O)(c1ccc([N+](=O)[O-])cc1)C1CC1,-27
difluoromethyl,O=C(C(F)F)C1CC1,N#CC(O)(C(F)F)C1CC1,-45

Bond dissociation enthalpy

substituent,molecule,product,bond dissociation enthalpy (kJ/mol)
aminomethyl,NCCNC(=O)C(N)C=O,NCC[N]C(=O)C(N)C=O + [H],458
methylsulfonyl,CS(=O)(=O)CNC(=O)C(N)C=O,CS(=O)(=O)C[N]C(=O)C(N)C=O + [H],468
vinyl,C=CCNC(=O)C(N)C=O,C=CC[N]C(=O)C(N)C=O + [H],473
acetyl,CC(=O)CNC(=O)C(N)C=O,CC(=O)C[N]C(=O)C(N)C=O + [H],478
acetoxy,CC(=O)OCNC(=O)C(N)C=O,CC(=O)OC[N]C(=O)C(N)C=O + [H],483
cyano,N#CCNC(=O)C(N)C=O,N#CC[N]C(=O)C(N)C=O + [H],470
formyl,NC(C=O)C(=O)NCC=O,NC(C=O)C(=O)[N]CC=O + [H],473
mercapto,NC(C=O)C(=O)NCS,NC(C=O)C(=O)[N]CS + [H],472
trifluoromethoxy,NC(C=O)C(=O)NCOC(F)(F)F,NC(C=O)C(=O)[N]COC(F)(F)F + [H],477
isopropyl,CC(C)CNC(=O)C(N)C=O,CC(C)C[N]C(=O)C(N)C=O + [H],466
bromo,NC(C=O)C(=O)NCBr,NC(C=O)C(=O)[N]CBr + [H],478
methoxycarbonyl,COC(=O)CNC(=O)C(N)C=O,COC(=O)C[N]C(=O)C(N)C=O + [H],472

substituent,molecule,product,bond dissociation enthalpy (kJ/mol)
trimethylsilyl,C[Si](C)(C)CC(=O)C(O)C(=O)O,C[Si](C)(C)CC(=O)C([O])C(=O)O + [H],462
vinyl,C=CCC(=O)C(O)C(=O)O,C=CCC(=O)C([O])C(=O)O + [H],463
4-methylphenyl,Cc1ccc(CC(=O)C(O)C(=O)O)cc1,Cc1ccc(CC(=O)C([O])C(=O)O)cc1 + [H],464
dimethylphosphino,CP(C)CC(=O)C(O)C(=O)O,CP(C)CC(=O)C([O])C(=O)O + [H],462
4-fluorophenyl,O=C(O)C(O)C(=O)Cc1ccc(F)cc1,[O]C(C(=O)O)C(=O)Cc1ccc(F)cc1 + [H],464
hydroxy,O=C(O)C(O)C(=O)CO,[O]C(C(=O)O)C(=O)CO + [H],465
H,CC(=O)C(O)C(=O)O,CC(=O)C([O])C(=O)O + [H],467
cyano,N#CCC(=O)C(O)C(=O)O,N#CCC(=O)C([O])C(=O)O + [H],469